**Geometry of O=C(N[C@@H]1CCCC[C@H]2OCOC[C@@H]12)[C@@H]1SCCc2ccccc21, C19H25NO3S (calculated, gas phase, Å, at the energy minimum)**

Rotational constants (GHz): 0.397, 0.142, 0.113

49
C19H25NO3S
H 5.3282 0.0063 -2.5329
C -0.4013 -2.1736 -0.4310
H 1.4645 3.1943 0.4242
H -3.0888 -2.7290 0.5589
H 3.8455 -1.2753 -1.0121
C 3.1069 2.4509 -1.7511
H 0.3072 -4.9919 0.9738
C 1.0962 2.4509 -0.2821
H -2.2840 -0.4588 -0.3353
N -0.7335 0.8435 -0.1439
H 1.9182 -0.1818 0.0387
C -0.7449 -1.3937 0.8324
H -4.8007 -2.0852 2.3069
O -0.5616 -3.5002 1.9856
C -1.3791 -2.3300 1.8645
H -3.0176 -3.6705 2.0386
H 1.0929 4.9927 -2.8771
H 3.4797 4.3032 -2.7460
H -1.3223 -2.4895 -0.9424
C 2.5429 0.3828 -0.6395
C -1.5948 -0.1695 0.4643
C 4.4735 0.4837 -2.0752
C 4.2027 1.8226 -2.3347
H -3.4918 -1.6247 3.3736
S 0.0800 3.3215 -1.5401
H -1.9031 0.3943 2.5379
O 0.3818 -3.3141 -0.1314
H 4.8465 2.3875 -2.9968
C -2.4523 0.4108 1.5967
H -2.6248 1.4616 1.3601
H 1.3311 3.3887 -3.5896
H -1.3025 -1.8680 2.8487
H -0.8395 1.0677 -1.1199
C -0.3188 -4.1312 0.7640
C 2.7568 3.8773 -2.0498
C 2.2643 1.7223 -0.9022
O 0.4201 1.3706 1.7360
C -2.8509 -2.6747 1.6250
C 0.2134 1.5172 0.5426
C 3.6425 -0.2355 -1.2253
H -1.2655 -4.4449 0.3005
H 0.1844 -1.0371 1.2779
H -4.4572 0.3390 2.3454
H -4.2752 -0.3203 0.7366
C -3.7846 -1.6868 2.3217
H 0.1788 -1.5616 -1.1197
C -3.8082 -0.2829 1.7264
H 2.7830 4.4817 -1.1395
C 1.3618 3.9602 -2.6637